Bonds broken and formed (computed, gas phase, 298.15 K, bond dissociation enthalpies in kcal/mol, from a machine-learned potential, ±0.5 kcal/mol):

OCCC(F)(F)F + bromine, BrBr -> hydrogen bromide, Br + OC(Br)CC(F)(F)F: ΔH -12.7 kcal/mol
  broken: H-C in OCCC(F)(F)F 95.4, Br-Br in bromine, BrBr 46.0
  formed: H-Br in hydrogen bromide, Br 87.2, C-Br in OC(Br)CC(F)(F)F 66.9